## Vibrations (calculated, gas phase, harmonic)

### CN[C@H]1C[C@H](C(=O)N[C@@H]2CCCOC2)CC[C@H]1CNc1cnno1, C16H27N5O3

Frequencies (harmonic, cm-1): 10, 18, 22, 35, 52, 60, 81, 90, 105, 119, 133, 153, 172, 190, 202, 226, 238, 243, 274, 303, 304, 314, 328, 356, 364, 365, 406, 419, 436, 447, 466, 484, 520, 523, 545, 602, 620, 663, 664, 721, 733, 748, 759, 774, 783, 814, 831, 854, 876, 887, 895, 919, 936, 949, 961, 969, 988, 1008, 1010, 1016, 1044, 1052, 1057, 1083, 1094, 1111, 1118, 1129, 1135, 1138, 1144, 1152, 1154, 1171, 1178, 1189, 1207, 1214, 1242, 1252, 1253, 1270, 1277, 1301, 1306, 1312, 1324, 1331, 1341, 1343, 1349, 1352, 1362, 1369, 1374, 1381, 1386, 1386, 1410, 1414, 1419, 1422, 1428, 1459, 1465, 1483, 1485, 1489, 1496, 1502, 1504, 1507, 1510, 1520, 1526, 1531, 1534, 1550, 1640, 1734, 2962, 2979, 2992, 3002, 3016, 3023, 3028, 3028, 3032, 3037, 3038, 3049, 3052, 3058, 3072, 3086, 3086, 3089, 3091, 3106, 3110, 3113, 3130, 3306, 3528, 3625, 3658
Zero-point energy: 277.6 kcal/mol
Entropy at 298.15 K (vibrations below 60 cm^-1 counted as 60): 675.8 J/(mol K)
Rotational constants (GHz): 0.735, 0.069, 0.065

### C=CC(=C)/C=C/[SiH3], C6H10Si

Frequencies (harmonic, cm-1): 77, 93, 121, 166, 180, 249, 304, 405, 442, 566, 636, 645, 706, 754, 817, 833, 856, 922, 944, 949, 955, 975, 986, 1015, 1023, 1088, 1224, 1297, 1334, 1336, 1434, 1470, 1620, 1663, 1679, 2244, 2248, 2254, 3128, 3138, 3150, 3152, 3161, 3244, 3247
Zero-point energy: 84.0 kcal/mol
Entropy at 298.15 K (vibrations below 60 cm^-1 counted as 60): 387.8 J/(mol K)
Rotational constants (GHz): 5.022, 0.928, 0.802

### OCC[C@H]1CCC[C@H]2CCC[C@H]2C1, C12H22O

Frequencies (harmonic, cm-1): 19, 33, 87, 149, 172, 185, 230, 254, 270, 290, 296, 338, 384, 403, 437, 491, 519, 555, 570, 590, 727, 784, 849, 858, 866, 874, 895, 918, 933, 946, 968, 992, 1007, 1022, 1035, 1060, 1078, 1079, 1096, 1116, 1121, 1130, 1144, 1172, 1189, 1206, 1234, 1237, 1256, 1262, 1271, 1301, 1307, 1316, 1330, 1344, 1346, 1353, 1356, 1368, 1379, 1382, 1392, 1396, 1400, 1404, 1418, 1424, 1477, 1484, 1486, 1491, 1494, 1496, 1504, 1513, 1526, 2996, 2997, 3001, 3005, 3013, 3015, 3018, 3020, 3021, 3021, 3027, 3037, 3040, 3047, 3056, 3063, 3072, 3089, 3092, 3101, 3112, 3838
Zero-point energy: 204.4 kcal/mol
Entropy at 298.15 K (vibrations below 60 cm^-1 counted as 60): 466.2 J/(mol K)
Rotational constants (GHz): 1.550, 0.419, 0.362

### OCC[C@H]1CCC[C@H]2CCC[C@@H]2C1, C12H22O

Frequencies (harmonic, cm-1): 48, 61, 98, 136, 146, 185, 225, 253, 268, 305, 329, 337, 361, 396, 454, 474, 510, 542, 560, 630, 770, 796, 834, 847, 867, 874, 879, 925, 939, 942, 966, 991, 1020, 1033, 1034, 1072, 1084, 1094, 1100, 1104, 1122, 1137, 1151, 1168, 1186, 1212, 1230, 1251, 1256, 1262, 1267, 1297, 1305, 1311, 1323, 1328, 1334, 1341, 1348, 1354, 1372, 1384, 1392, 1394, 1401, 1404, 1412, 1456, 1477, 1487, 1490, 1494, 1494, 1496, 1501, 1514, 1532, 2992, 2995, 3005, 3008, 3011, 3014, 3018, 3020, 3024, 3036, 3038, 3044, 3047, 3050, 3052, 3057, 3066, 3075, 3086, 3088, 3103, 3860
Zero-point energy: 204.5 kcal/mol
Entropy at 298.15 K (vibrations below 60 cm^-1 counted as 60): 466.6 J/(mol K)
Rotational constants (GHz): 1.148, 0.511, 0.409